# Reaction enthalpies from bond strengths (calculated, gas phase, 298.15 K, bond dissociation enthalpies in kJ/mol, machine-learned potential, ±3 kJ/mol)

COc1ccc2cccc(OC)c2c1 + chloromethane (CCl) -> methane (C) + COc1ccc2cc(Cl)cc(OC)c2c1: ΔH -23 kJ/mol
  broken: H-C in COc1ccc2cccc(OC)c2c1 472, C-Cl in chloromethane (CCl) 350
  formed: H-C in methane (C) 438, C-Cl in COc1ccc2cc(Cl)cc(OC)c2c1 407